# Computed bonds broken and formed (gas phase, 298.15 K, bond dissociation enthalpies in kJ/mol, ±2 kJ/mol)

C#Cc1ccnc(OC(C)=O)n1 + hydrogen bromide (Br) -> CC(=O)OBr + C#Cc1ccncn1: ΔH 153 kJ/mol
  broken: O-C in C#Cc1ccnc(OC(C)=O)n1 422, Br-H in hydrogen bromide (Br) 365
  formed: O-Br in CC(=O)OBr 178, C-H in C#Cc1ccncn1 456